## Reaction enthalpies from bond strengths, computed (isolated molecules, 298.15 K, bond dissociation enthalpies in kJ/mol, from a machine-learned potential, ±2 kJ/mol)

C#CCC1CCN=N1 + chloromethane (CCl) -> methane (C) + C#CC(Cl)C1CCN=N1: ΔH -9.2 kJ/mol
  broken: H-C in C#CCC1CCN=N1 375.5, C-Cl in chloromethane (CCl) 349.7
  formed: H-C in methane (C) 438.0, C-Cl in C#CC(Cl)C1CCN=N1 296.4